## Electron affinities of radicals (computed, isolated molecules, 298.15 K, ±0.02 eV)

radical	anion	electron affinity (eV)
[CH2]C(=O)NC(C=O)CC#N	[CH2-]C(=O)NC(C=O)CC#N	2.214
CC(=O)[N]C(C=O)CC#N	CC(=O)[N-]C(C=O)CC#N	3.595
CC(=O)N[C](C=O)CC#N	CC(=O)N[C-](C=O)CC#N	2.341
CC(=O)NC([CH]C#N)C=O	CC(=O)NC(C=O)[CH-]C#N	2.402
[CH2]C(=O)OCC(O)CCO	[CH2-]C(=O)OCC(O)CCO	2.497
CC(=O)OCC([O])CCO	CC(=O)OCC([O-])CCO	2.932
CC(=O)OCC(O)CC[O]	CC(=O)OCC(O)CC[O-]	2.752
NCC=C[S]	NCC=C[S-]	2.338